Bonds broken and formed (calculated, gas phase, 298.15 K, bond dissociation enthalpies in kcal/mol, ±0.5 kcal/mol)

NC(=O)c1nnco1 + [H][H] → NC=O + c1nnco1
Broken: C-C in NC(=O)c1nnco1 108.7, H-H in [H][H] 104.1
Formed: C-H in NC=O 93.8, C-H in c1nnco1 121.3
ΔH = 212.8 - 215.1 = -2.3 kcal/mol